Tautomers (computed, gas phase, 298.15 K, ±0.6 kcal/mol)

| tautomer A | tautomer B | ΔH (A to B) (kcal/mol) | ΔG (A to B) (kcal/mol) | B at equilibrium (%) |
| --- | --- | --- | --- | --- |
| NCc1cccc(C(O)=Cc2ccccc2)c1 | NCc1cccc(C(=O)Cc2ccccc2)c1 | -8.1 | -8.0 | >99 |
| N=CCC1CC1c1ccncc1 | NC=CC1CC1c1ccncc1 | -0.6 | -0.5 | 71 |